Acidities, calculated (isolated molecules, 298.15 K, ±0.02 eV)

CC(=O)C(=O)C(=O)C(F)(F)F:

ion formed,atom,deprotonation enthalpy (eV)
[CH2-]C(=O)C(=O)C(=O)C(F)(F)F,C,14.518

CS(=O)CCBr:

ion formed,atom,deprotonation enthalpy (eV)
[CH2-]S(=O)CCBr,C,15.893